Geometry, calculated (isolated molecules, Å, at the energy minimum)

23
C8H11NO3
H 2.056 0.793 0.347
C 0.116 2.038 -1.329
C -1.138 -1.248 0.834
O -1.071 0.100 1.291
O -0.361 0.942 -0.700
C -0.043 0.836 0.703
H 0.098 2.937 -3.249
H 0.326 -2.050 2.167
H 1.173 -1.289 -0.673
H 1.560 0.241 1.944
H -0.089 1.827 1.143
H 0.066 -3.017 0.714
C -2.262 -1.873 1.541
C -0.336 2.075 -2.756
C 0.163 -1.999 1.089
N -3.123 -2.418 2.085
C 1.319 0.196 0.881
H -1.368 -1.255 -0.235
O 0.809 2.861 -0.789
C 1.305 -1.253 0.411
H -1.422 2.131 -2.791
H -0.035 1.160 -3.262
H 2.257 -1.732 0.635

Structure: CC(=O)O[C@@H]1CCC[C@@H](C#N)O1